Isomers (calculated, gas phase, 298.15 K)

C15H20 (±0.011 eV):

isomer,relative enthalpy (eV)
c1ccc(CC[C@@H]2CCC[C@H]3C[C@H]23)cc1,1.236
c1ccc(CC[C@@H]2CCC[C@H]3C[C@@H]23)cc1,0.006
c1ccc(CC[C@@H]2CCC[C@@H]3C[C@H]23)cc1,0.000

C17H16 (±0.03 eV):

isomer,relative enthalpy (eV)
Cc1ccc(C=C=Cc2ccc(C)cc2)cc1,1.704
CC(C)c1cccc2cc3ccccc3cc12,0.000

C10H19F2N (±0.01 eV):

isomer,relative enthalpy (eV)
CC(C)(C)[C@@H]1CNC[C@@H](C(F)F)C1,0.101
CC(C)(C)[C@@H]1CNC[C@H](C(F)F)C1,0.000

C16H19ClO (±0.012 eV):

isomer,relative enthalpy (eV)
C=C[C@@H](CC(C)=O)C[C@H](C=C)c1ccc(Cl)cc1,0.033
C=C[C@@H](CC(C)=O)C[C@@H](C=C)c1ccc(Cl)cc1,0.000